Enthalpies of isomers (calculated, isolated molecules, 298.15 K)

C8H10O4 (±0.9 kJ/mol):

isomer: enthalpy above the lowest of these (kJ/mol)
- C=C/C=C(/OC)C(=O)OC(C)=O: 5.4
- C=C/C=C(\OC)C(=O)OC(C)=O: 0.0

C16H21N3O5 (±4 kJ/mol):

- O=C(c1cnoc1)[C@@H]1CC[C@@H](NC(=O)[C@@H]2N[C@@H]3OCCC[C@@H]32)OC1: 95.3
- CC(=O)c1ncccc1C(=O)[C@@H]1CCN[C@@H]2[C@H](NO)CCO[C@@]21O: 20.8
- CCO[C@@H](C(=O)OC)N(C)c1cc(N)cnc1[C@H](O)c1ccoc1: 0.0

C10H14N2O4S (±1.1 kJ/mol):

- CN(C)[C@@]12C[C@@H](C=O)[C@@](S)([N+](=O)[O-])[C@]1(C=O)C2: 1.0
- CN(C)[C@@]12C[C@@H](C=O)[C@](S)([N+](=O)[O-])[C@]1(C=O)C2: 0.0

C6H6ClNO (±1.7 kJ/mol):

- Clc1cc(C2CC2)no1: 213.0
- C=C(C#N)CO/C=C\Cl: 172.9
- Clc1coc(C2CC2)n1: 106.2
- N#CC/C=C/[C@@H](Cl)C=O: 98.4
- Cl[C@@H]1CCc2ncoc21: 51.9
- OCc1ncccc1Cl: 0.0

C7H13NO (±0.8 kJ/mol):

- C1CO[C@@H]2CNC[C@H]2C1: 13.8
- C1CO[C@@H]2CNC[C@@H]2C1: 0.0

C5H13N3O (±1.7 kJ/mol):

- NC[C@@H]1CN(N)CCO1: 89.2
- NN1CCN(CO)CC1: 88.7
- NCN1CCO[C@@H](N)C1: 0.0

C4H4FNO (±0.7 kJ/mol):

- N#CC[C@@H]1O[C@H]1F: 2.1
- N#CC[C@@H]1O[C@@H]1F: 0.0

C9H9ClO2 (±2 kJ/mol):

- O/C(=C\Cl)COc1ccccc1: 168.1
- O=CCOCc1ccc(Cl)cc1: 166.8
- CC(=O)c1cccc(OCCl)c1: 105.9
- COc1ccc(CC(=O)Cl)cc1: 100.8
- O=C(O)CCc1cccc(Cl)c1: 5.9
- O=C(O)c1cccc(CCCl)c1: 0.0